# Electron affinities of radicals (computed, gas phase, 298.15 K, ±3 kJ/mol)

radical: anion; electron affinity (kJ/mol)
Cc1ccc(C(Cl)CCB([O])O)cc1: Cc1ccc(C(Cl)CCB([O-])O)cc1; 332.3
Cc1ccc(C(Cl)C[CH]S(C)(=O)=O)cc1: Cc1ccc(C(Cl)C[CH-]S(C)(=O)=O)cc1; 228.6
[CH2]S(=O)(=O)CCC(Cl)c1ccc(C)cc1: [CH2-]S(=O)(=O)CCC(Cl)c1ccc(C)cc1; 247.5